Calculated positions (Å), relaxed molecules. Atoms in the order of the SMILES, hydrogens last

## COC/N=C/C=C/SC

C1: at (2.141, -2.444, -0.470)
O2: at (2.445, -1.635, 0.650)
C3: at (2.964, -0.381, 0.283)
N4: at (2.010, 0.643, -0.084)
C5: at (0.772, 0.418, 0.118)
C6: at (-0.233, 1.413, -0.204)
C7: at (-1.537, 1.169, 0.004)
S8: at (-2.811, 2.292, -0.366)
C9: at (-4.226, 1.371, 0.261)
H10: at (1.740, -3.380, -0.091)
H11: at (1.402, -1.974, -1.123)
H12: at (3.042, -2.648, -1.054)
H13: at (3.521, -0.010, 1.142)
H14: at (3.656, -0.494, -0.557)
H15: at (0.421, -0.524, 0.545)
H16: at (0.113, 2.352, -0.617)
H17: at (-1.851, 0.219, 0.421)
H18: at (-4.126, 1.192, 1.329)
H19: at (-4.342, 0.431, -0.273)
H20: at (-5.102, 1.989, 0.085)

## C=C(C)/C=C/C=C/C=C\c1ccc([N+](=O)[O-])cc1

C1: at (4.828, -0.053, 3.895)
C2: at (3.630, 0.151, 3.322)
C3: at (2.582, 1.004, 3.973)
C4: at (3.334, -0.464, 2.037)
C5: at (2.167, -0.346, 1.370)
C6: at (1.921, -0.970, 0.095)
C7: at (0.757, -0.859, -0.582)
C8: at (0.527, -1.520, -1.845)
C9: at (-0.573, -1.433, -2.624)
C10: at (-1.748, -0.583, -2.405)
C11: at (-1.648, 0.731, -1.929)
C12: at (-2.781, 1.507, -1.733)
C13: at (-4.020, 0.959, -2.024)
N14: at (-5.222, 1.772, -1.810)
O15: at (-5.072, 2.898, -1.359)
O16: at (-6.302, 1.273, -2.095)
C17: at (-4.160, -0.327, -2.522)
C18: at (-3.017, -1.086, -2.717)
H19: at (5.576, -0.671, 3.417)
H20: at (5.078, 0.390, 4.849)
H21: at (2.945, 1.404, 4.916)
H22: at (2.306, 1.840, 3.328)
H23: at (1.676, 0.429, 4.168)
H24: at (4.126, -1.062, 1.595)
H25: at (1.361, 0.244, 1.792)
H26: at (2.727, -1.558, -0.336)
H27: at (-0.046, -0.279, -0.144)
H28: at (1.312, -2.191, -2.173)
H29: at (-0.622, -2.078, -3.493)
H30: at (-0.674, 1.157, -1.742)
H31: at (-2.717, 2.521, -1.370)
H32: at (-5.142, -0.709, -2.747)
H33: at (-3.106, -2.091, -3.106)

## N#Cc1ccc(CC(=O)C(=O)C[N+](=O)[O-])cc1

N1: at (-3.890, -0.323, -3.766)
C2: at (-3.266, -0.313, -2.791)
C3: at (-2.496, -0.304, -1.581)
C4: at (-1.945, -1.492, -1.100)
C5: at (-1.203, -1.478, 0.073)
C6: at (-1.011, -0.290, 0.775)
C7: at (-0.170, -0.258, 2.030)
C8: at (1.171, 0.341, 1.704)
O9: at (1.552, 1.431, 2.060)
C10: at (2.126, -0.516, 0.867)
O11: at (2.036, -1.719, 0.842)
C12: at (3.253, 0.228, 0.178)
N13: at (2.689, 1.325, -0.659)
O14: at (3.411, 2.262, -0.929)
O15: at (1.535, 1.169, -1.042)
C16: at (-1.561, 0.893, 0.283)
C17: at (-2.302, 0.893, -0.888)
H18: at (-2.097, -2.411, -1.644)
H19: at (-0.763, -2.395, 0.442)
H20: at (-0.027, -1.269, 2.407)
H21: at (-0.630, 0.360, 2.798)
H22: at (3.778, -0.445, -0.494)
H23: at (3.938, 0.684, 0.886)
H24: at (-1.400, 1.821, 0.817)
H25: at (-2.727, 1.808, -1.270)

## CC(=O)O/C=C/[C@@H](O)[Si](C)(C)C

C1: at (2.008, 2.087, -4.205)
C2: at (1.801, 2.206, -2.728)
O3: at (2.424, 2.908, -1.980)
O4: at (0.787, 1.389, -2.330)
C5: at (0.481, 1.382, -0.983)
C6: at (-0.526, 0.635, -0.538)
C7: at (-0.869, 0.540, 0.910)
O8: at (-2.243, 0.892, 1.144)
Si9: at (-0.646, -1.216, 1.602)
C10: at (1.162, -1.656, 1.455)
C11: at (-1.699, -2.386, 0.602)
C12: at (-1.187, -1.206, 3.386)
H13: at (2.822, 2.735, -4.508)
H14: at (1.092, 2.363, -4.725)
H15: at (2.233, 1.054, -4.459)
H16: at (1.118, 1.996, -0.365)
H17: at (-1.119, 0.062, -1.241)
H18: at (-0.207, 1.214, 1.473)
H19: at (-2.396, 1.756, 0.753)
H20: at (1.787, -0.948, 2.002)
H21: at (1.353, -2.650, 1.862)
H22: at (1.485, -1.653, 0.413)
H23: at (-1.652, -3.397, 1.010)
H24: at (-1.368, -2.434, -0.437)
H25: at (-2.741, -2.066, 0.613)
H26: at (-0.585, -0.512, 3.975)
H27: at (-2.228, -0.897, 3.465)
H28: at (-1.088, -2.196, 3.832)